**Isomers, calculated (gas phase, 298.15 K)**

C10H11ClO (±0.9 kJ/mol):

isomer,enthalpy above the lowest of these (kJ/mol)
ClC[C@H]1O[C@H]1Cc1ccccc1,4.6
ClC[C@H]1O[C@@H]1Cc1ccccc1,0.0

C9H16O (±0.8 kJ/mol):

isomer,enthalpy above the lowest of these (kJ/mol)
CC[C@H]1CC[C@@H](C(C)=O)C1,0.2
CC[C@H]1CC[C@H](C(C)=O)C1,0.0

C12H13NO2 (±1 kJ/mol):

isomer,enthalpy above the lowest of these (kJ/mol)
C=C(/C=C\C(N)=O)c1ccc(OC)cc1,18.0
C=C(/C=C/C(N)=O)c1ccc(OC)cc1,0.0

C5H8F3NO2 (±2 kJ/mol):

isomer,enthalpy above the lowest of these (kJ/mol)
CO[C@]1(N)C[C@H]1OC(F)(F)F,55.8
N[C@H](O)[C@@H]1C[C@H]1OC(F)(F)F,0.0